Calculated bonds broken and formed (gas phase, 298.15 K, bond dissociation enthalpies in kcal/mol, machine-learned potential, ±0.5 kcal/mol)

CC(O)(C#N)C(=O)O + chloromethane (CCl) -> acetonitrile (CC#N) + CC(O)(Cl)C(=O)O: ΔH -10.8 kcal/mol
  broken: C-C in CC(O)(C#N)C(=O)O 95.8, C-Cl in chloromethane (CCl) 83.6
  formed: C-C in acetonitrile (CC#N) 122.3, C-Cl in CC(O)(Cl)C(=O)O 67.9

O=C1NCC1CF + chloromethane (CCl) -> CCF + O=C1NCC1Cl: ΔH 1.0 kcal/mol
  broken: C-C in O=C1NCC1CF 92.3, C-Cl in chloromethane (CCl) 83.6
  formed: C-C in CCF 92.8, C-Cl in O=C1NCC1Cl 82.1

N#Cc1ccc(CC=S)cc1 + bromine (BrBr) -> S=CCBr + N#Cc1ccc(Br)cc1: ΔH -2.1 kcal/mol
  broken: C-C in N#Cc1ccc(CC=S)cc1 83.1, Br-Br in bromine (BrBr) 46.0
  formed: C-Br in S=CCBr 49.5, C-Br in N#Cc1ccc(Br)cc1 81.7

O=CCNC(=O)C(Br)CCc1ccccc1 + hydrogen chloride (Cl) -> O=CCNC(=O)C(Br)CCc1ccccc1Cl + hydrogen ([H][H]): ΔH 14.0 kcal/mol
  broken: C-H in O=CCNC(=O)C(Br)CCc1ccccc1 112.6, Cl-H in hydrogen chloride (Cl) 103.0
  formed: C-Cl in O=CCNC(=O)C(Br)CCc1ccccc1Cl 97.5, H-H in hydrogen ([H][H]) 104.1

N=CCc1ccc(N)cc1 + chlorine (ClCl) -> NCl + N=CCc1ccc(Cl)cc1: ΔH 3.8 kcal/mol
  broken: N-C in N=CCc1ccc(N)cc1 104.4, Cl-Cl in chlorine (ClCl) 57.8
  formed: N-Cl in NCl 61.3, C-Cl in N=CCc1ccc(Cl)cc1 97.1